# Conformers (computed, gas phase, atoms numbered as in the SMILES, hydrogens last, ±0.004 eV)

## O=C1OC[C@@H](c2ccc(Cl)cc2)[C@H]1c1cccs1

conformer: shape | ΔE (eV)
- 1: C4-C5-C6-C7 32°; C5-C13-C14-C15 95° | 0.000
- 2: C4-C5-C6-C7 30°; C5-C13-C14-C15 95° | 0.000
- 3: C4-C5-C6-C7 -138°; C5-C13-C14-C15 87° | 0.021
- 4: C4-C5-C6-C7 30°; C5-C13-C14-C15 -87° | 0.022
- 5: C4-C5-C6-C7 46°; C5-C13-C14-C15 -89° | 0.053

## CN(/C=C/[S@@](C)=O)CS

- 1: C1-N2-C3-C4 8°; C3-C4-S5-C6 -113°; C1-N2-C8-S9 67°; N2-C8-S9-H20 69° | 0.000
- 2: C1-N2-C3-C4 -9°; C3-C4-S5-C6 -120°; C1-N2-C8-S9 -67°; N2-C8-S9-H20 -70° | 0.002
- 3: C1-N2-C3-C4 -158°; C3-C4-S5-C6 -117°; C1-N2-C8-S9 72°; N2-C8-S9-H20 63° | 0.020
- 4: C1-N2-C3-C4 8°; C3-C4-S5-C6 -115°; C1-N2-C8-S9 69°; N2-C8-S9-H20 -78° | 0.038
- 5: C1-N2-C3-C4 -8°; C3-C4-S5-C6 -117°; C1-N2-C8-S9 -69°; N2-C8-S9-H20 162° | 0.104

## CSCNc1ccccc1

- 1: C1-S2-C3-N4 61°; S2-C3-N4-C5 62°; C3-N4-C5-C6 19° | 0.000
- 2: C1-S2-C3-N4 -69°; S2-C3-N4-C5 84°; C3-N4-C5-C6 -143° | 0.010
- 3: C1-S2-C3-N4 -71°; S2-C3-N4-C5 82°; C3-N4-C5-C6 45° | 0.010
- 4: C1-S2-C3-N4 -70°; S2-C3-N4-C5 -174°; C3-N4-C5-C6 163° | 0.017
- 5: C1-S2-C3-N4 175°; S2-C3-N4-C5 68°; C3-N4-C5-C6 -166° | 0.054

## C#C[C@@H]1SC[C@@](C#N)(S(=O)(=O)Nc2ccccn2)[C@H]1CO

- 1: C5-C6-S9-O10 -62°; C6-S9-N12-C13 70°; S9-N12-C13-C14 52°; C6-C19-C20-O21 80°; C19-C20-O21-H34 169°; hydrogen bond N12-H···O21 1.88 Å | 0.000
- 2: C5-C6-S9-O10 64°; C6-S9-N12-C13 94°; S9-N12-C13-C14 -10°; C6-C19-C20-O21 -58°; C19-C20-O21-H34 85°; hydrogen bond O21-H···O11 2.16 Å | 0.056
- 3: C5-C6-S9-O10 -34°; C6-S9-N12-C13 78°; S9-N12-C13-C14 41°; C6-C19-C20-O21 -36°; C19-C20-O21-H34 -65°; hydrogen bond N12-H···O21 2.09 Å | 0.105
- 4: C5-C6-S9-O10 46°; C6-S9-N12-C13 93°; S9-N12-C13-C14 149°; C6-C19-C20-O21 63°; C19-C20-O21-H34 -87°; hydrogen bond O21-H···O10 2.01 Å | 0.156
- 5: C5-C6-S9-O10 174°; C6-S9-N12-C13 -102°; S9-N12-C13-C14 20°; C6-C19-C20-O21 176°; C19-C20-O21-H34 172° | 0.177

## C#C[C@@H]1SC[C@](C#N)(S(=O)(=O)Nc2ccccn2)[C@H]1CO

- 1: C5-C6-S9-O10 62°; C6-S9-N12-C13 -65°; S9-N12-C13-C14 -59°; C6-C19-C20-O21 -74°; C19-C20-O21-H34 115°; hydrogen bond N12-H···O21 1.99 Å; hydrogen bond O21-H···N18 1.92 Å | 0.000
- 2: C5-C6-S9-O10 55°; C6-S9-N12-C13 -71°; S9-N12-C13-C14 -54°; C6-C19-C20-O21 -79°; C19-C20-O21-H34 -56°; hydrogen bond N12-H···O21 1.89 Å | 0.053
- 3: C5-C6-S9-O10 -76°; C6-S9-N12-C13 -65°; S9-N12-C13-C14 -62°; C6-C19-C20-O21 58°; C19-C20-O21-H34 -96°; hydrogen bond O21-H···N18 1.96 Å | 0.091
- 4: C5-C6-S9-O10 -61°; C6-S9-N12-C13 110°; S9-N12-C13-C14 -40°; C6-C19-C20-O21 54°; C19-C20-O21-H34 -87° | 0.200
- 5: C5-C6-S9-O10 28°; C6-S9-N12-C13 86°; S9-N12-C13-C14 154°; C6-C19-C20-O21 -71°; C19-C20-O21-H34 86°; hydrogen bond N12-H···O21 2.11 Å; hydrogen bond O21-H···O11 2.04 Å | 0.231